## Bond strengths of C=C(F)C=CCC, calculated (gas phase, 298.15 K, from a machine-learned potential, ±1.8 kJ/mol)

bond,radicals formed,bond dissociation enthalpy (kJ/mol)
C-C,C=[C]F + [CH]=CCC,502.5
C-F,C=[C]C=CCC + [F] (fluorine atom),488.3
C-H,[CH]=C(F)C=CCC + [H] (hydrogen atom),484.0
C-H,C=C(F)C=[C]CC + [H] (hydrogen atom),458.8
C-H,C=C(F)[C]=CCC + [H] (hydrogen atom),444.7
C-C,[CH]=CC(=C)F + [CH2]C (ethyl radical),428.4
C-H,[CH2]CC=CC(=C)F + [H] (hydrogen atom),425.8
C-H,C=C(F)C=C[CH]C + [H] (hydrogen atom),332.5
C-C,[CH2]C=CC(=C)F + [CH3] (methyl radical),294.4